Torsional profiles, computed (isolated molecules, the rest relaxed at each angle, atoms numbered as in the SMILES, hydrogens last, from a machine-learned potential, ±0.1 kcal/mol):

C=C/C=N/[N+](=O)[O-]

C3-N4-N5-O6 angle (degrees): energy (kcal/mol)
- 0: 0.1
- 30: 0.0
- 60: 0.3
- 90: 0.6
- 120: 0.3
- 150: 0.0
- 180: 0.1
- 210: 0.0
- 240: 0.3
- 270: 0.6
- 300: 0.3
- 330: 0.0

O=C(O)C1=CC1

O1-C2-C4-C5 angle (degrees): energy (kcal/mol)
- 0: 0.2
- 30: 0.5
- 60: 1.5
- 90: 2.5
- 120: 1.1
- 150: 0.3
- 180: 0.0
- 210: 0.3
- 240: 1.1
- 270: 2.5
- 300: 1.5
- 330: 0.5

CC#C[C@@H]1C[C@@H]1Oc1ccccc1

C6-O7-C8-C9 angle (degrees): energy (kcal/mol)
- 0: 0.0
- 30: 0.9
- 60: 2.6
- 90: 3.3
- 120: 3.0
- 150: 1.1
- 180: 0.0
- 210: 1.0
- 240: 2.7
- 270: 3.3
- 300: 2.9
- 330: 1.0

FC(F)(F)C1CCCCC1

F1-C2-C5-C6 angle (degrees): energy (kcal/mol)
- 0: 4.5
- 30: 1.9
- 60: 0.0
- 90: 1.8
- 120: 4.5
- 150: 1.9
- 180: 0.0
- 210: 1.9
- 240: 4.5
- 270: 1.8
- 300: 0.0
- 330: 1.9

CC(C)/C=N/N

C1-C2-C4-N5 angle (degrees): energy (kcal/mol)
- 0: 0.1
- 30: 0.9
- 60: 1.6
- 90: 0.7
- 120: 0.0
- 150: 0.7
- 180: 1.6
- 210: 0.7
- 240: 0.0
- 270: 0.7
- 300: 1.6
- 330: 0.9

FCCC#Cc1ccco1

F1-C2-C3-C4 angle (degrees): energy (kcal/mol)
- 0: 6.3
- 30: 3.9
- 60: 1.1
- 90: 2.0
- 120: 3.6
- 150: 1.6
- 180: 0.0
- 210: 1.6
- 240: 3.6
- 270: 2.0
- 300: 1.1
- 330: 3.9